## Bond strengths (calculated, isolated molecules, 298.15 K, ±0.5 kcal/mol)

### Oc1cccc(NCS)c1

| bond | radicals formed | bond dissociation enthalpy (kcal/mol) |
| --- | --- | --- |
| C-S | [CH2]Nc1cccc(O)c1 + [SH] | 67.0 |
| C-N | [NH]c1cccc(O)c1 + [CH2]S | 68.2 |
| O-H | [O]c1cccc(NCS)c1 + [H] | 86.9 |
| S-H | Oc1cccc(NC[S])c1 + [H] | 87.9 |
| C-H | Oc1cccc(N[CH]S)c1 + [H] | 89.0 |
| N-H | Oc1cccc([N]CS)c1 + [H] | 90.3 |
| C-N | Oc1c[c]ccc1 + [NH]CS | 101.2 |
| C-O | [OH] + SCNc1c[c]ccc1 | 111.7 |
| C-H | Oc1c[c]cc(NCS)c1 + [H] | 112.6 |
| C-H | Oc1cc[c]c(NCS)c1 + [H] | 113.1 |
| C-H | Oc1[c]c(NCS)ccc1 + [H] | 113.3 |
| C-H | Oc1[c]ccc(NCS)c1 + [H] | 114.3 |

### C1=C(c2ccco2)C1

| bond | radicals formed | bond dissociation enthalpy (kcal/mol) |
| --- | --- | --- |
| C-H | [CH]1C=C1c1ccco1 + [H] | 98.6 |
| C-H | [C]1=C(c2ccco2)C1 + [H] | 111.1 |
| C-H | [c]1ccc(C2=CC2)o1 + [H] | 119.6 |
| C-H | [c]1coc(C2=CC2)c1 + [H] | 120.1 |
| C-H | [c]1ccoc1C1=CC1 + [H] | 120.4 |
| C-C | [C]1=CC1 + [c]1ccco1 | 126.2 |